Geometry and vibrations (calculated, isolated molecules, Å, at the energy minimum)

COC(=O)C[P@@](C)[C@@H]1NC[C@H](P(C)C)[C@@](O)(C=O)[C@@H](Cl)CN1, C13H25ClN2O4P2:

Harmonic vibrations (cm^-1): 14, 24, 47, 52, 62, 74, 88, 97, 106, 120, 138, 152, 160, 170, 180, 181, 196, 207, 226, 230, 237, 247, 258, 268, 285, 294, 299, 306, 325, 350, 376, 386, 398, 424, 432, 450, 522, 556, 582, 597, 636, 662, 693, 700, 707, 722, 725, 760, 779, 796, 800, 826, 827, 830, 837, 872, 881, 890, 910, 917, 926, 931, 960, 970, 983, 1032, 1040, 1045, 1070, 1096, 1132, 1147, 1161, 1176, 1185, 1186, 1207, 1223, 1227, 1240, 1260, 1288, 1302, 1314, 1318, 1321, 1335, 1342, 1354, 1377, 1384, 1397, 1408, 1440, 1453, 1463, 1469, 1469, 1475, 1476, 1477, 1478, 1480, 1490, 1494, 1509, 1510, 1522, 1755, 1799, 2997, 3024, 3026, 3027, 3028, 3048, 3052, 3052, 3066, 3076, 3079, 3087, 3104, 3112, 3113, 3114, 3122, 3132, 3139, 3143, 3149, 3179, 3555, 3565, 3641
Zero-point energy: 242.5 kcal/mol
Entropy at 298.15 K (vibrations below 60 cm^-1 counted as 60): 715.9 J/(mol K)
Rotational constants (GHz): 0.348, 0.141, 0.122

47
COC(=O)C[P@@](C)[C@@H]1NC[C@H](P(C)C)[C@@](O)(C=O)[C@@H](Cl)CN1
H -3.5948 -2.1431 -0.0363
H -2.7540 -3.6128 0.4688
C 0.9413 -2.0223 0.1340
P 1.7496 2.5657 -0.2309
H 1.7231 -0.5270 -4.6821
H 0.5762 2.9717 -2.3718
C -3.3868 -2.7967 0.8124
O 0.9879 -1.2851 2.3958
C 2.4459 0.1928 -4.3158
H 2.1435 -0.2770 0.2463
H 0.4709 0.4087 -1.8582
H 2.9090 0.7290 -5.1393
C -1.0144 0.3986 1.7735
O 0.5052 -3.7542 2.8675
C 0.1293 -1.8779 1.4460
H -1.4286 -1.0311 0.2152
O 3.6340 2.1676 -3.0845
N 0.1508 1.1530 1.3386
H -3.9982 -0.0299 1.3187
H -1.8953 0.9591 1.4603
C 1.6181 2.9694 -2.0490
H -3.5528 0.2340 3.0210
H -0.9977 0.4023 2.8640
H -0.8347 -3.9274 1.3784
C -3.8387 -0.5129 2.2841
H 0.0031 4.2936 -0.1023
H -0.6075 1.9249 -0.4191
H 1.7949 -2.6636 0.3550
H 1.6163 4.9377 0.2748
H 2.0618 -1.0063 -1.3468
H 1.2248 -1.9988 3.0101
C 0.2889 1.3996 -0.0689
H 0.9890 0.7442 1.7281
C -0.1242 -3.3086 1.9361
C 1.4604 -0.7278 -0.4798
O 1.7019 1.0997 -3.4912
H -4.3235 -3.2236 1.1707
H -4.7782 -0.9605 2.6078
H 2.0298 3.9727 -2.1513
N 0.4052 0.1861 -0.8758
C -1.1807 -1.0545 1.2753
H 0.7560 3.9511 1.4667
C 0.9476 4.0879 0.4047
H 3.2208 -0.2985 -3.7329
P -2.5989 -1.8666 2.1920
Cl -0.0242 -2.9127 -1.0954
C 2.4477 2.0696 -2.9147

COC(=O)C[P@@](C)c1cc(S)ccc1F, C10H12FO2PS:

Harmonic vibrations (cm^-1): 24, 52, 68, 74, 91, 127, 135, 142, 158, 166, 197, 215, 254, 259, 298, 332, 352, 367, 378, 422, 461, 522, 558, 576, 655, 691, 715, 721, 730, 798, 821, 835, 864, 878, 903, 924, 941, 952, 963, 1054, 1095, 1132, 1155, 1160, 1186, 1215, 1231, 1254, 1287, 1297, 1312, 1335, 1410, 1448, 1468, 1477, 1478, 1496, 1506, 1511, 1614, 1634, 1782, 2718, 3046, 3067, 3073, 3126, 3138, 3152, 3164, 3171, 3177, 3190, 3212
Zero-point energy: 126.4 kcal/mol
Entropy at 298.15 K (vibrations below 60 cm^-1 counted as 60): 544.8 J/(mol K)
Rotational constants (GHz): 0.812, 0.308, 0.276

27
COC(=O)C[P@@](C)c1cc(S)ccc1F
C -0.5200 2.8758 -1.3515
H -2.4451 -2.2166 0.3770
H -0.2041 1.4315 2.2149
S 4.2237 -2.1538 0.6294
C 2.6519 -1.6128 0.0370
H 3.8228 -2.4468 1.8698
C 2.5149 -1.3767 -1.3296
C 0.3235 -0.9692 0.3902
H -3.3492 -1.1837 1.4829
C -1.4348 1.8013 0.5059
C 0.2393 -0.7383 -0.9783
O -2.5385 1.9763 0.0524
H 1.6481 -1.6097 1.9372
P -0.9973 -0.7742 1.6451
C -1.1359 1.0760 1.7797
O -0.3095 2.2230 -0.0946
H 3.3492 -1.5436 -1.9968
H 1.1701 -0.7485 -2.8953
H -1.0002 2.1955 -2.0493
F -0.9155 -0.2984 -1.5106
H -2.7843 -0.5261 -0.0627
H -1.9521 1.2574 2.4778
C 1.5584 -1.4135 0.8761
C 1.3017 -0.9364 -1.8398
H -1.1447 3.7552 -1.2192
H 0.4675 3.1550 -1.7011
C -2.5400 -1.1987 0.7534

COC(=O)C[P@@](C)c1nccs1, C7H10NO2PS:

Harmonic vibrations (cm^-1): 34, 45, 62, 99, 126, 162, 172, 173, 213, 232, 280, 301, 328, 423, 430, 517, 583, 627, 639, 700, 726, 740, 773, 795, 821, 879, 890, 905, 915, 955, 1033, 1054, 1073, 1148, 1182, 1185, 1209, 1227, 1307, 1333, 1346, 1408, 1449, 1461, 1468, 1478, 1494, 1506, 1507, 1782, 3047, 3063, 3077, 3134, 3142, 3147, 3158, 3177, 3226, 3262
Zero-point energy: 103.8 kcal/mol
Entropy at 298.15 K (vibrations below 60 cm^-1 counted as 60): 480.0 J/(mol K)
Rotational constants (GHz): 0.968, 0.680, 0.520

22
COC(=O)C[P@@](C)c1nccs1
H -1.9093 0.5162 2.7902
H -1.1873 -1.5921 -1.2659
O -1.5099 -1.4617 1.2120
O -0.1181 0.2090 1.7839
S 2.3468 1.3221 -0.7717
C 0.8553 -1.7358 0.9070
C 1.0143 0.2580 -1.0577
N -0.1045 0.8704 -1.3489
H -0.8973 1.9474 2.4383
H 1.6855 3.6762 -0.9734
H 1.7146 -1.3667 1.4628
H -0.7686 2.8699 -1.5707
C 0.0687 2.2298 -1.3412
C -1.2758 1.0063 2.0559
C 1.3254 2.6642 -1.0367
C -0.3189 -2.1039 -1.6713
C -0.3925 -1.0207 1.3184
H 0.7349 -2.8029 1.0872
H -0.4128 -3.1766 -1.5062
H -1.8395 1.1610 1.1389
P 1.2446 -1.5482 -0.9079
H -0.2556 -1.9220 -2.7428

COC(=O)C[P@@](C)c1nnc(C(=O)c2nnno2)n1C(N)=O, C9H10N7O5P:

Harmonic vibrations (cm^-1): 14, 25, 33, 50, 52, 67, 80, 96, 120, 154, 158, 173, 192, 210, 215, 219, 233, 250, 270, 279, 313, 319, 360, 391, 435, 450, 458, 476, 579, 591, 604, 608, 644, 679, 683, 696, 702, 718, 723, 760, 780, 788, 806, 825, 895, 914, 923, 944, 953, 1021, 1040, 1046, 1093, 1110, 1144, 1163, 1185, 1206, 1216, 1230, 1314, 1325, 1335, 1357, 1383, 1410, 1447, 1452, 1455, 1465, 1467, 1480, 1483, 1497, 1506, 1585, 1657, 1740, 1768, 1821, 3046, 3067, 3088, 3134, 3152, 3159, 3172, 3185, 3454, 3697
Zero-point energy: 137.9 kcal/mol
Entropy at 298.15 K (vibrations below 60 cm^-1 counted as 60): 635.8 J/(mol K)
Rotational constants (GHz): 0.450, 0.175, 0.159

32
COC(=O)C[P@@](C)c1nnc(C(=O)c2nnno2)n1C(N)=O
H 2.4396 1.2782 -2.8606
C -1.0861 2.6618 -1.9795
O -1.9348 -1.1676 4.1139
O -0.4876 0.1186 -2.1092
H -1.4269 2.3096 -1.0092
O 1.6999 -2.2143 -1.2975
N 0.7435 0.7423 1.2641
N 0.4554 -1.2430 0.3403
H 3.1272 2.1033 0.8660
P 2.6769 0.3012 -0.6784
H 1.9110 2.6293 -0.3098
N -3.8654 -0.2071 4.0596
C -1.6384 -1.8119 1.7769
N -2.9711 -0.5138 4.8655
C 0.4254 0.9017 -2.2317
C -2.4080 -1.1471 2.8854
C -0.5021 -1.0239 1.3095
O 0.2634 2.2313 -2.2117
N -0.3204 0.1557 1.8635
H 3.6218 2.4900 -0.7859
H 1.9363 -0.4380 -2.8698
C 1.2062 -0.0903 0.3449
N -0.0910 -3.3639 -0.5197
C 0.7375 -2.3220 -0.5764
H 0.0843 -4.0986 -1.1797
O -2.0159 -2.8908 1.3713
N -3.5695 -0.5933 2.7644
H -1.7423 2.2760 -2.7543
C 1.8646 0.5095 -2.3470
C 2.8259 2.0584 -0.1782
H -0.9070 -3.3857 0.0780
H -1.0522 3.7444 -2.0048

COC(=O)C[P@@](C)c1scc(N(C)c2ccccc2)c1CO, C16H20NO3PS:

Harmonic vibrations (cm^-1): 21, 31, 36, 48, 57, 71, 90, 107, 113, 138, 151, 161, 170, 180, 204, 222, 234, 243, 244, 268, 290, 296, 318, 329, 343, 367, 390, 415, 422, 426, 453, 482, 532, 550, 598, 618, 626, 682, 700, 710, 722, 741, 761, 768, 784, 789, 839, 849, 856, 883, 895, 898, 907, 938, 980, 985, 995, 997, 1009, 1040, 1048, 1063, 1085, 1110, 1133, 1146, 1151, 1173, 1192, 1193, 1198, 1205, 1227, 1228, 1256, 1313, 1323, 1328, 1360, 1371, 1383, 1405, 1420, 1453, 1454, 1468, 1473, 1477, 1482, 1491, 1500, 1502, 1503, 1511, 1523, 1538, 1576, 1624, 1653, 1785, 2998, 3031, 3037, 3062, 3062, 3089, 3113, 3118, 3132, 3133, 3145, 3152, 3172, 3180, 3187, 3195, 3209, 3215, 3242, 3789
Zero-point energy: 211.0 kcal/mol
Entropy at 298.15 K (vibrations below 60 cm^-1 counted as 60): 665.6 J/(mol K)
Rotational constants (GHz): 0.410, 0.169, 0.154

42
COC(=O)C[P@@](C)c1scc(N(C)c2ccccc2)c1CO
H 0.3130 -5.5486 1.1520
O -2.4882 -1.1616 2.0008
C -0.4085 -0.0327 -1.2925
C -1.5694 -1.8232 2.7183
H 0.1717 3.9206 -0.9930
H 1.0763 -0.5601 1.7929
H 4.3798 3.6994 -1.7349
O 0.3629 1.2804 1.3266
C -2.7164 0.1879 2.4364
H 2.3684 4.9885 -1.0754
H -1.6173 2.9885 -1.8990
H -1.5933 -0.6922 -3.0117
C 0.9777 0.0664 0.9092
H -2.0888 -3.4838 1.4624
C 3.2715 1.8758 -2.0305
H -1.1930 -3.8916 2.9590
C -0.0979 -2.0102 -0.0985
N -0.3536 1.3498 -1.5940
H 1.9822 0.2666 0.5294
C 2.2838 3.9422 -1.3343
C 0.2082 -4.7663 0.4008
H 1.0240 -4.8687 -0.3131
H 4.1373 1.2995 -2.3258
H -1.8022 0.7683 2.3385
C 1.0304 3.3343 -1.2836
C -1.2922 -3.1803 2.1396
H -0.7416 -4.9030 -0.1168
H 0.7360 1.9936 0.8004
H -3.4912 0.5718 1.7819
H -3.0487 0.1959 3.4711
H 1.9356 0.2154 -2.2599
C 0.8865 1.9795 -1.6149
H -2.4037 1.4965 -1.3742
C 3.4109 3.2238 -1.7020
C -1.5291 2.1260 -1.2399
P 0.3450 -3.1446 1.2488
S -1.0631 -2.4928 -1.4453
O -1.0095 -1.3616 3.6806
H -1.5028 2.4661 -0.1989
C 0.1732 -0.6603 -0.1384
C -1.0970 -0.9138 -2.0812
C 2.0330 1.2586 -1.9912

COC(=O)CS(=O)(=O)[C@@H](Sc1c[nH]c(O)c1S(N)(=O)=O)C(C)=O, C10H14N2O8S3:

Harmonic vibrations (cm^-1): 29, 32, 47, 55, 64, 71, 92, 97, 106, 111, 138, 139, 145, 153, 159, 180, 186, 209, 245, 262, 271, 295, 302, 314, 340, 356, 381, 392, 413, 418, 463, 491, 509, 510, 522, 523, 541, 555, 600, 610, 627, 647, 694, 711, 719, 738, 751, 753, 765, 817, 840, 874, 900, 930, 942, 982, 1000, 1045, 1048, 1079, 1119, 1141, 1149, 1154, 1167, 1185, 1191, 1218, 1223, 1248, 1266, 1282, 1296, 1336, 1340, 1378, 1388, 1396, 1416, 1440, 1473, 1481, 1484, 1499, 1505, 1534, 1575, 1613, 1639, 1770, 1784, 3043, 3052, 3073, 3102, 3118, 3160, 3167, 3183, 3194, 3288, 3472, 3530, 3584, 3669
Zero-point energy: 166.6 kcal/mol
Entropy at 298.15 K (vibrations below 60 cm^-1 counted as 60): 690.2 J/(mol K)
Rotational constants (GHz): 0.263, 0.205, 0.156

37
COC(=O)CS(=O)(=O)[C@@H](Sc1c[nH]c(O)c1S(N)(=O)=O)C(C)=O
H -2.8778 2.3432 2.8525
O 2.4492 -1.2429 -1.0232
S -1.4423 2.0562 0.0453
H 0.5332 -1.4405 1.5281
O -1.7065 -1.8459 -3.4211
C -1.8402 -1.0497 -2.3675
H 1.6976 0.2280 -2.2165
H -3.1247 0.8925 3.8686
C 2.2023 -1.2141 0.1572
S -0.1885 0.9974 -3.1155
H -3.3466 -0.4861 0.4581
C 4.3694 -1.9091 0.6515
C -1.8295 0.5662 -0.7841
O -0.0494 0.0960 -4.2308
H -1.7568 1.9895 4.1648
C -1.2535 0.1541 -2.0400
C 0.8728 -0.7852 0.7328
H -0.3691 2.5050 2.0421
H 4.3139 -2.8043 0.0389
H -3.2735 -2.2141 -1.3890
O 3.0566 -1.5494 1.1143
O -0.6749 2.3222 -3.2960
H 4.9491 -2.0871 1.5484
C -2.3892 1.5373 3.3988
H 4.7911 -1.0950 0.0694
N 1.2702 1.1209 -2.4422
C -0.6036 1.5454 1.5701
H -1.0787 -1.3879 -4.0151
C -1.5174 0.7349 2.4791
O 1.5181 0.7369 2.7883
H 1.3018 1.7699 -1.6646
C -2.7291 -0.3991 -0.4161
S 1.0542 0.8485 1.4398
O -1.5388 -0.4737 2.4240
H 0.1368 -0.7207 -0.0653
N -2.7097 -1.3834 -1.3791
O 1.7834 1.6443 0.4939